**Computed vibrations of FCc1ccncn1, C5H5FN2 (gas phase, harmonic)**

Harmonic vibrations (cm^-1): 73, 186, 210, 368, 430, 486, 601, 687, 754, 840, 852, 985, 1008, 1022, 1048, 1086, 1101, 1186, 1208, 1265, 1292, 1324, 1409, 1422, 1500, 1511, 1608, 1635, 3072, 3126, 3182, 3195, 3234
Zero-point energy: 61.3 kcal/mol
Entropy at 298.15 K (vibrations below 60 cm^-1 counted as 60): 339.2 J/(mol K)
Rotational constants (GHz): 5.351, 1.520, 1.192